Bond strengths of CCc1cnc(CC)cn1 (computed, isolated molecules, 298.15 K, machine-learned potential, ±2 kJ/mol):

bond: radicals formed | bond dissociation enthalpy (kJ/mol)
- C-C: methyl radical, [CH3] + [CH2]c1cnc(CC)cn1 | 328.9
- C-C: ethyl radical, [CH2]C + CCc1cn[c]cn1 | 416.5
- C-H: [CH2]Cc1cnc(CC)cn1 + hydrogen atom, [H] | 426.7
- C-H: C[CH]c1cnc(CC)cn1 + hydrogen atom, [H] | 364.3
- C-H: CCc1[c]nc(CC)cn1 + hydrogen atom, [H] | 445.7